Computed forces (eV/Å, ±0.009) and positions (Å), a distorted molecule. Atoms in the order of the SMILES, hydrogens last

## NC(=O)C(=O)CC(=O)c1ccncc1

Energy above the relaxed shape: 0.568 eV

Forces:
N1 0.009 0.064 0.028
C2 0.146 -0.052 0.314
O3 0.020 -0.022 0.004
C4 0.639 1.182 0.949
O5 -0.227 -0.084 -0.362
C6 -2.642 -8.698 -2.973
C7 0.461 1.090 0.156
O8 0.317 -0.120 -0.207
C9 -0.077 -0.206 -0.048
C10 0.047 -0.008 0.017
C11 -0.045 0.001 0.011
N12 0.022 -0.003 0.005
C13 0.016 0.002 0.026
C14 0.027 0.025 -0.018
H15 0.014 0.001 0.023
H16 0.004 0.010 0.002
H17 -0.616 1.252 0.354
H18 1.914 5.582 1.720
H19 -0.016 -0.007 0.000
H20 0.007 0.002 -0.004
H21 -0.015 0.002 -0.002
H22 -0.009 -0.012 0.005

Positions:
N1 -1.282 -0.170 -4.089
C2 -0.506 -0.306 -3.003
O3 -0.035 -1.344 -2.579
C4 -0.210 1.026 -2.302
O5 -0.528 2.077 -2.805
C6 0.537 1.018 -0.941
C7 -0.472 0.331 0.041
O8 -1.651 0.235 -0.219
C9 0.059 -0.073 1.378
C10 -0.826 -0.590 2.322
C11 -0.331 -0.956 3.564
N12 0.955 -0.843 3.914
C13 1.791 -0.346 3.003
C14 1.398 0.051 1.729
H15 -1.538 -0.980 -4.622
H16 -1.603 0.745 -4.349
H17 1.353 0.234 -1.082
H18 0.833 1.885 -0.659
H19 -1.871 -0.696 2.076
H20 -0.993 -1.361 4.318
H21 2.828 -0.262 3.303
H22 2.133 0.443 1.042

Bond to hydrogen, length, relaxed length, force on H away from its neighbour:
N1–H15 1.003 1.003 -0.017
N1–H16 1.004 1.004 0.007
C6–H17 1.140 1.090 -1.345
C6–H18 0.959 1.089 6.146
C10–H19 1.079 1.079 0.016
C11–H20 1.082 1.082 -0.008
C13–H21 1.083 1.083 -0.015
C14–H22 1.080 1.080 -0.014